Heats of reaction, computed (gas phase, 298.15 K, machine-learned potential, ±2 kJ/mol)

reaction: type; ΔH (kJ/mol)
- CP(C)C=CCCl + hydrogen chloride (Cl) ⇌ CP(C)C(Cl)CCCl: addition of hydrogen chloride to the C=C bond; -66.2
- CP(C)C=CCCl + chlorine (ClCl) ⇌ CP(C)C=CC(Cl)Cl + hydrogen chloride (Cl): chlorination of a saturated carbon; -111.5
- CP(C)C=CCCl + hydrogen chloride (Cl) ⇌ CP(C)CC(Cl)CCl: addition of hydrogen chloride to the C=C bond; -63.4
- CP(C)C=CCCl + hydrogen bromide (Br) ⇌ CP(C)CC(Br)CCl: addition of hydrogen bromide to the C=C bond; -72.0
- CP(C)C=CCCl + water (O) ⇌ CP(C)C(O)CCCl: addition of water to the C=C bond; -36.4
- CP(C)C=CCCl + 1,3-butadiene (C=CC=C) ⇌ CP(C)C1CC=CCC1CCl: Diels-Alder reaction with 1,3-butadiene; -162.1
- CP(C)C=CCCl + chlorine (ClCl) ⇌ CP(C=CCCl)CCl + hydrogen chloride (Cl): chlorination of a saturated carbon; -113.0
- CP(C)C=CCCl + bromine (BrBr) ⇌ CP(C)C(Br)C(Br)CCl: addition of bromine to the C=C bond; -111.4
- cyanomethyloxirane (N#CCC1CO1) + chlorine (ClCl) ⇌ N#CCC1OC1Cl + hydrogen chloride (Cl): chlorination of a saturated carbon; -123.8
- cyanomethyloxirane (N#CCC1CO1) + chlorine (ClCl) ⇌ N#CC(Cl)C1CO1 + hydrogen chloride (Cl): chlorination of a saturated carbon; -94.8
- cyanomethyloxirane (N#CCC1CO1) + methane (C) ⇌ acetonitrile (CC#N) + methyloxirane (CC1CO1): exchange of groups with methane; -0.4
- cyanomethyloxirane (N#CCC1CO1) + water (O) ⇌ N#CCC(O)CO: opening of the epoxide with water; -101.7
- cyanomethyloxirane (N#CCC1CO1) + water (O) ⇌ NC(=O)CC1CO1: addition of water to the C≡N bond; -82.5
- cyanomethyloxirane (N#CCC1CO1) + methane (C) ⇌ hydrogen cyanide (C#N) + ethyloxirane (CCC1CO1): exchange of groups with methane; 33.2
- O=C(O)n1ccnc1 + chlorine (ClCl) ⇌ O=C(O)n1cncc1Cl + hydrogen chloride (Cl): chlorination of the aromatic ring; -90.3
- O=C(O)n1ccnc1 + nitric acid (O[N+](=O)[O-]) ⇌ O=C(O)n1cnc([N+](=O)[O-])c1 + water (O): nitration of the aromatic ring with nitric acid; -107.2
- O=C(O)n1ccnc1 + nitric acid (O[N+](=O)[O-]) ⇌ O=C(O)n1cncc1[N+](=O)[O-] + water (O): nitration of the aromatic ring with nitric acid; -84.7
- O=C(O)n1ccnc1 + methanol (CO) ⇌ COC(=O)n1ccnc1 + water (O): esterification with methanol; -22.2
- O=C(O)n1ccnc1 + chlorine (ClCl) ⇌ O=C(O)n1cnc(Cl)c1 + hydrogen chloride (Cl): chlorination of the aromatic ring; -112.7
- O=C(O)n1ccnc1 + methylamine (CN) ⇌ CNC(=O)n1ccnc1 + water (O): condensation of the acid with methylamine; -28.0